Isomers (calculated, isolated molecules, 298.15 K):

C10H8N2O (±2 kJ/mol):

isomer: enthalpy above the lowest of these (kJ/mol)
- Nc1ccc2ccc(C=O)cc2n1: 0
- COc1cc2cccc(C#N)c2[nH]1: 81
- O=Cc1cc(-c2ccccc2)n[nH]1: 95
- C(=N/c1ccccc1)/c1ncco1: 154
- C=Cc1cc(-c2ccncc2)no1: 235
- C#C/C=N\C(=O)Cc1ccncc1: 282

C8H14N4O (±2 kJ/mol):

- Cn1cnc(C(=O)NC(C)(C)C)n1: 0
- CCOc1ccc(NN)c(NC)n1: 141
- CC(=O)CC(C)(C)Cn1cnnn1: 143
- O[C@H](c1cnn[nH]1)N1CCCCC1: 145
- CN[C@](O)(CN)Cc1ccnnc1: 157
- OCCN1CCCCc2nn[nH]c21: 168
- c1nc(CN[C@H]2CCCCN2)no1: 173
- CCO[C@H](C)c1ncnnc1CN: 191

C16H24N2S (±1.2 kJ/mol):

- c1cnc(S[C@H]2CCC[C@@H]3CCCC[C@H]3CC2)cn1: 0
- c1cnc(S[C@H]2CCC[C@H]3CCCC[C@@H]3CC2)cn1: 0
- c1cnc(S[C@H]2CCC[C@H]3CCCC[C@H]3CC2)cn1: 7
- c1cnc(S[C@H]2CCC[C@@H]3CCCC[C@@H]3CC2)cn1: 8

C6H10F3N (±0.8 kJ/mol):

- CCC/C=N/CC(F)(F)F: 0
- CCC/C=N\CC(F)(F)F: 13

C19H32O (±1.3 kJ/mol):

- OCC[C@]12CCC[C@H]1CC[C@H]2C[C@@H]1CC[C@@H]2CCC[C@@H]21: 0
- OCC[C@]12CCC[C@H]1CC[C@H]2C[C@@H]1CC[C@@H]2CCC[C@H]21: 29
- OCC[C@]12CCC[C@H]1CC[C@@H]2C[C@H]1CC[C@H]2CCC[C@@H]21: 41
- OCC[C@]12CCC[C@H]1CC[C@@H]2C[C@H]1CC[C@@H]2CCC[C@H]21: 42

C6H8O4S (±2 kJ/mol):

- CS[C@H]1C[C@H](C(=O)O)C(=O)O1: 0
- O=C(O)CCC(=O)/C=C(\O)S: 20